Conformers of Nc1ccc(CNC(=O)CC2CCC2)cc1 (computed, isolated molecules, atoms numbered as in the SMILES, hydrogens last, machine-learned potential, ±0.1 kcal/mol):

conformer	shape	relative energy (kcal/mol)
1	H17-N1-C2-C3 27°; C4-C5-C6-N7 108°; C5-C6-N7-C8 92°; C6-N7-C8-O9 9°; N7-C8-C10-C11 119°	0.00
2	H17-N1-C2-C3 -156°; C4-C5-C6-N7 106°; C5-C6-N7-C8 91°; C6-N7-C8-O9 10°; N7-C8-C10-C11 110°	0.01
3	H17-N1-C2-C3 -156°; C4-C5-C6-N7 115°; C5-C6-N7-C8 96°; C6-N7-C8-O9 5°; N7-C8-C10-C11 129°	0.22
4	H17-N1-C2-C3 -26°; C4-C5-C6-N7 -66°; C5-C6-N7-C8 93°; C6-N7-C8-O9 7°; N7-C8-C10-C11 -134°	0.46
5	H17-N1-C2-C3 -157°; C4-C5-C6-N7 -78°; C5-C6-N7-C8 88°; C6-N7-C8-O9 8°; N7-C8-C10-C11 5°	1.12